Computed reaction enthalpies from bond strengths (isolated molecules, 298.15 K, bond dissociation enthalpies in kJ/mol, from a machine-learned potential, ±3 kJ/mol)

Nc1cccc(C(=O)C[N+](=O)[O-])c1 + CCl → C + Nc1cc(Cl)cc(C(=O)C[N+](=O)[O-])c1: ΔH -17.5 kJ/mol
  broken: H-C in Nc1cccc(C(=O)C[N+](=O)[O-])c1 473.2, C-Cl in CCl 349.7
  formed: H-C in C 438.0, C-Cl in Nc1cc(Cl)cc(C(=O)C[N+](=O)[O-])c1 402.4